# Effects of one substituent (calculated, gas phase, 298.15 K, machine-learned potential, ±2 kJ/mol)

## Bond dissociation enthalpy

| substituent | molecule | product | bond dissociation enthalpy (kJ/mol) |
| --- | --- | --- | --- |
| isopropyl | COC(=O)c1cccc(C(=O)OCC(C)C)c1 | COC(=O)c1cccc([C]=O)c1 + CC(C)C[O] | 422 |
| hydroxymethyl | COC(=O)c1cccc(C(=O)OCCO)c1 | COC(=O)c1cccc([C]=O)c1 + [O]CCO | 420 |
| chloro | COC(=O)c1cccc(C(=O)OCCl)c1 | COC(=O)c1cccc([C]=O)c1 + [O]CCl | 405 |
| methoxy | COCOC(=O)c1cccc(C(=O)OC)c1 | COC[O] + COC(=O)c1cccc([C]=O)c1 | 408 |
| fluoro | COC(=O)c1cccc(C(=O)OCF)c1 | COC(=O)c1cccc([C]=O)c1 + [O]CF | 397 |

## Deprotonation enthalpy

| substituent | molecule | product | deprotonation enthalpy (kJ/mol) |
| --- | --- | --- | --- |
| formyl | O=CCSCO | O=C[CH-]SCO | 1426 |
| methoxycarbonyl | COC(=O)CSCO | COC(=O)[CH-]SCO | 1468 |
| nitro | O=[N+]([O-])CSCO | O=[N+]([O-])[CH-]SCO | 1410 |
| carbamoyl | NC(=O)CSCO | NC(=O)[CH-]SCO | 1482 |
| cyano | N#CCSCO | N#C[CH-]SCO | 1463 |